# Conformers of CC(C)C=C=Cc1ccco1 (calculated, isolated molecules, atoms numbered as in the SMILES, hydrogens last, ±0.4 kJ/mol)

{"conformer": "1", "shape": "C1-C2-C4-C5 -1°; C5-C6-C7-C8 2°", "delta_e_kj_per_mol": 0.00}
{"conformer": "2", "shape": "C1-C2-C4-C5 121°; C5-C6-C7-C8 179°", "delta_e_kj_per_mol": 0.01}
{"conformer": "3", "shape": "C1-C2-C4-C5 -3°; C5-C6-C7-C8 -2°", "delta_e_kj_per_mol": 0.21}
{"conformer": "4", "shape": "C1-C2-C4-C5 122°; C5-C6-C7-C8 1°", "delta_e_kj_per_mol": 1.66}
{"conformer": "5", "shape": "C1-C2-C4-C5 119°; C5-C6-C7-C8 -3°", "delta_e_kj_per_mol": 1.67}